# Calculated proton affinities (isolated molecules, 298.15 K, ±0.5 kcal/mol)

## COc1ccc(CCC(=O)O)cc1

ion formed	atom	proton affinity (kcal/mol)
COc1ccc(CCC(O)=[OH+])cc1	O	203.7
C[OH+]c1ccc(CCC(=O)O)cc1	O	190.5

## CP(C)CCC(=O)O

ion formed	atom	proton affinity (kcal/mol)
C[PH+](C)CCC(=O)O	P	232.4

## CS(=O)(=O)C(CC#N)C(=O)O

ion formed	atom	proton affinity (kcal/mol)
CS(=O)(=O)C(CC#[NH+])C(=O)O	N	193.8
CS(=O)(=[OH+])C(CC#N)C(=O)O	O	190.7
CS(=O)(=O)C(CC#N)C(O)=[OH+]	O	188.2

## CS(=O)(=O)CC(C(=O)O)C1CCC1

ion formed	atom	proton affinity (kcal/mol)
CS(=O)(=O)CC(C(O)=[OH+])C1CCC1	O	208.2
CS(=O)(=[OH+])CC(C(=O)O)C1CCC1	O	206.5

## CS(=O)(=O)CC(C(=O)O)S(C)(=O)=O

ion formed	atom	proton affinity (kcal/mol)
CS(=O)(=O)CC(C(=O)O)S(C)(=O)=[OH+]	O	201.7
CS(=O)(=O)C(CS(C)(=O)=[OH+])C(=O)O	O	201.5

## CSCC(C(C)=O)C(=O)O

ion formed	atom	proton affinity (kcal/mol)
CSCC(C(=O)O)C(C)=[OH+]	O	206.9
C[SH+]CC(C(C)=O)C(=O)O	S	204.8

## CSCC(CCl)C(=O)O

ion formed	atom	proton affinity (kcal/mol)
C[SH+]CC(CCl)C(=O)O	S	203.2
CSCC(CCl)C(O)=[OH+]	O	201.4

## C[Si](C)(C)CC(C(=O)O)C(=O)O

ion formed	atom	proton affinity (kcal/mol)
C[Si](C)(C)CC(C(=O)O)C(O)=[OH+]	O	205.9

## C[Si](C)(C)CC(C(=O)O)C(F)F

ion formed	atom	proton affinity (kcal/mol)
C[Si](C)(C)CC(C(O)=[OH+])C(F)F	O	194.5

## C[Si](C)(C)CC(C=O)C(=O)O

ion formed	atom	proton affinity (kcal/mol)
C[Si](C)(C)CC(C=O)C(O)=[OH+]	O	203.4
C[Si](C)(C)CC(C=[OH+])C(=O)O	O	202.4

## C[Si](C)(C)CC(Cl)C(=O)O

ion formed	atom	proton affinity (kcal/mol)
C[Si](C)(C)CC(Cl)C(O)=[OH+]	O	194.5

## Cc1ccc(CC(C(=O)O)S(C)(=O)=O)cc1

ion formed	atom	proton affinity (kcal/mol)
Cc1ccc(CC(C(=O)O)S(C)(=O)=[OH+])cc1	O	203.0
Cc1ccc(CC(C(O)=[OH+])S(C)(=O)=O)cc1	O	201.7